Computed conformers of CC(=O)N[C@@H]1SC[C@H](C(F)(F)F)[C@@H]1S[C@@H]1CCC[C@@H]1C(=O)O (gas phase, atoms numbered as in the SMILES, hydrogens last, machine-learned potential, ±0.004 eV)

conformer: shape | energy above the lowest (eV)
1: C1-C2-N4-C5 179°; C2-N4-C5-S6 -154°; C7-C8-C9-F10 -177°; C8-C13-S14-C15 96°; C13-S14-C15-C16 -156°; hydrogen bond O22-H···O3 1.85 Å | 0.000
2: C1-C2-N4-C5 175°; C2-N4-C5-S6 -114°; C7-C8-C9-F10 -169°; C8-C13-S14-C15 152°; C13-S14-C15-C16 -88°; hydrogen bond N4-H···O21 2.18 Å | 0.168
3: C1-C2-N4-C5 -173°; C2-N4-C5-S6 -110°; C7-C8-C9-F10 -56°; C8-C13-S14-C15 104°; C13-S14-C15-C16 -161° | 0.216
4: C1-C2-N4-C5 -179°; C2-N4-C5-S6 -135°; C7-C8-C9-F10 -56°; C8-C13-S14-C15 161°; C13-S14-C15-C16 -58° | 0.282
5: C1-C2-N4-C5 176°; C2-N4-C5-S6 -167°; C7-C8-C9-F10 -175°; C8-C13-S14-C15 108°; C13-S14-C15-C16 -165° | 0.327